## Enthalpies of homolysis, computed (gas phase, 298.15 K, some bonds left out, machine-learned potential, ±2 kJ/mol)

### Cc1ccc(C(O)c2cc3c(nn2)CCCC3)cn1

| bond | radicals formed | enthalpy of homolysis (kJ/mol) |
| --- | --- | --- |
| C-C | methyl radical, [CH3] + OC(c1cc[c]nc1)c1cc2c(nn1)CCCC2 | 418 |
| C-O | Cc1ccc([CH]c2cc3c(nn2)CCCC3)cn1 + hydroxyl radical, [OH] | 328 |
| C-H | [CH2]c1ccc(C(O)c2cc3c(nn2)CCCC3)cn1 + hydrogen atom, [H] | 380 |
| C-H | Cc1[c]cc(C(O)c2cc3c(nn2)CCCC3)cn1 + hydrogen atom, [H] | 471 |
| C-H | Cc1c[c]c(C(O)c2cc3c(nn2)CCCC3)cn1 + hydrogen atom, [H] | 473 |
| C-H | Cc1ccc([C](O)c2cc3c(nn2)CCCC3)cn1 + hydrogen atom, [H] | 316 |
| O-H | Cc1ccc(C([O])c2cc3c(nn2)CCCC3)cn1 + hydrogen atom, [H] | 458 |
| C-H | Cc1ccc(C(O)c2[c]c3c(nn2)CCCC3)cn1 + hydrogen atom, [H] | 466 |
| C-H | Cc1ccc(C(O)c2cc3c(nn2)[CH]CCC3)cn1 + hydrogen atom, [H] | 366 |
| C-H | Cc1ccc(C(O)c2cc3c(nn2)C[CH]CC3)cn1 + hydrogen atom, [H] | 413 |
| C-H | Cc1ccc(C(O)c2cc3c(nn2)CC[CH]C3)cn1 + hydrogen atom, [H] | 413 |
| C-H | Cc1ccc(C(O)c2cc3c(nn2)CCC[CH]3)cn1 + hydrogen atom, [H] | 360 |
| C-H | Cc1ccc(C(O)c2cc3c(nn2)CCCC3)[c]n1 + hydrogen atom, [H] | 442 |

### CC(C)c1cn[nH]c1S

| bond | radicals formed | enthalpy of homolysis (kJ/mol) |
| --- | --- | --- |
| C-C | methyl radical, [CH3] + C[CH]c1cn[nH]c1S | 326 |
| C-C | isopropyl radical, C[CH]C + Sc1[c]cn[nH]1 | 458 |
| C-S | CC(C)c1[c][nH]nc1 + sulfanyl radical, [SH] | 398 |
| C-H | [CH2]C(C)c1cn[nH]c1S + hydrogen atom, [H] | 426 |
| C-H | C[C](C)c1cn[nH]c1S + hydrogen atom, [H] | 373 |
| C-H | CC(C)c1[c]n[nH]c1S + hydrogen atom, [H] | 487 |
| N-H | CC(C)C1=C(S)[N]N=C1 + hydrogen atom, [H] | 412 |
| S-H | CC(C)c1cn[nH]c1[S] + hydrogen atom, [H] | 312 |

### Nc1ccc([SiH2]OCC2CO2)cc1

| bond | radicals formed | enthalpy of homolysis (kJ/mol) |
| --- | --- | --- |
| C-N | amino radical, [NH2] + [c]1ccc([SiH2]OCC2CO2)cc1 | 438 |
| C-Si | Nc1cc[c]cc1 + [SiH2]OCC1CO1 | 441 |
| O-Si | Nc1ccc([SiH2])cc1 + [O]CC1CO1 | 483 |
| C-O | Nc1ccc([SiH2][O])cc1 + [CH2]C1CO1 | 393 |
| C-C | [CH2]O[SiH2]c1ccc(N)cc1 + [CH]1CO1 | 394 |
| N-H | [NH]c1ccc([SiH2]OCC2CO2)cc1 + hydrogen atom, [H] | 384 |
| C-H | Nc1[c]cc([SiH2]OCC2CO2)cc1 + hydrogen atom, [H] | 472 |
| C-H | Nc1c[c]c([SiH2]OCC2CO2)cc1 + hydrogen atom, [H] | 465 |
| Si-H | Nc1ccc([SiH]OCC2CO2)cc1 + hydrogen atom, [H] | 392 |
| C-H | Nc1ccc([SiH2]O[CH]C2CO2)cc1 + hydrogen atom, [H] | 391 |
| C-H | Nc1ccc([SiH2]OC[C]2CO2)cc1 + hydrogen atom, [H] | 435 |
| C-H | Nc1ccc([SiH2]OCC2[CH]O2)cc1 + hydrogen atom, [H] | 435 |